# Calculated conformers (gas phase, atoms numbered as in the SMILES, hydrogens last, machine-learned potential, ±0.4 kJ/mol)

## N[C@H]1[C@H](S(N)(=O)=O)[C@@]2(CCO)SCO[C@@H]2O[C@H]1C=O

conformer,shape,relative energy (kJ/mol)
1,H20-N1-C2-C3 72°; C2-C3-S4-N5 -40°; C3-S4-N5-H24 -104°; C3-C8-C9-C10 -173°; C8-C9-C10-O11 82°; N1 on C2 equatorial; S4 on C3 equatorial; C9 on C8 axial; S12 on C8 equatorial; O14 on C15 equatorial; C18 on C17 axial; hydrogen bond N1-H···O19 2.29 Å; hydrogen bond O11-H···O14 2.01 Å,0.00
2,H20-N1-C2-C3 171°; C2-C3-S4-N5 -55°; C3-S4-N5-H24 123°; C3-C8-C9-C10 -169°; C8-C9-C10-O11 81°; hydrogen bond O11-H···O14 2.09 Å,6.76
3,H20-N1-C2-C3 46°; C2-C3-S4-N5 -175°; C3-S4-N5-H24 -112°; C3-C8-C9-C10 101°; C8-C9-C10-O11 80°; N1 on C2 equatorial; S4 on C3 equatorial; C9 on C8 axial; S12 on C8 equatorial; O14 on C15 equatorial; C18 on C17 axial; hydrogen bond N1-H···O7 2.07 Å,10.98
4,H20-N1-C2-C3 78°; C2-C3-S4-N5 -41°; C3-S4-N5-H24 136°; C3-C8-C9-C10 -166°; C8-C9-C10-O11 -173°; N1 on C2 equatorial; S4 on C3 equatorial; C9 on C8 axial; S12 on C8 equatorial; O14 on C15 equatorial; C18 on C17 axial,14.80
5,H20-N1-C2-C3 177°; C2-C3-S4-N5 -172°; C3-S4-N5-H24 -106°; C3-C8-C9-C10 -168°; C8-C9-C10-O11 -175°; hydrogen bond N1-H···O7 2.18 Å,17.22

## N[C@H]1[C@@H](C=O)O[C@@H]2OCS[C@]2(CCO)[C@H]1S(N)(=O)=O

conformer,shape,relative energy (kJ/mol)
1,H20-N1-C2-C3 -174°; C2-C3-C4-O5 -47°; S10-C11-C12-C13 57°; C11-C12-C13-O14 73°; C12-C13-O14-H32 -83°; hydrogen bond N1-H···O19 2.26 Å; hydrogen bond O14-H···O8 2.02 Å,0.00
2,H20-N1-C2-C3 69°; C2-C3-C4-O5 -30°; S10-C11-C12-C13 -74°; C11-C12-C13-O14 47°; C12-C13-O14-H32 163°; N1 on C2 axial; C4 on C3 equatorial; O8 on C7 axial; S10 on C11 equatorial; C12 on C11 axial; S16 on C15 equatorial; hydrogen bond N1-H···O18 2.11 Å; hydrogen bond N17-H···O14 2.07 Å,12.35
3,H20-N1-C2-C3 69°; C2-C3-C4-O5 -33°; S10-C11-C12-C13 -56°; C11-C12-C13-O14 167°; C12-C13-O14-H32 174°; N1 on C2 axial; C4 on C3 equatorial; O8 on C7 axial; S10 on C11 equatorial; C12 on C11 axial; S16 on C15 equatorial; hydrogen bond N1-H···O19 2.07 Å,13.54
4,H20-N1-C2-C3 -170°; C2-C3-C4-O5 -74°; S10-C11-C12-C13 70°; C11-C12-C13-O14 81°; C12-C13-O14-H32 176°; N1 on C2 axial; C4 on C3 equatorial; O8 on C7 axial; S10 on C11 equatorial; C12 on C11 axial; S16 on C15 equatorial,17.63
5,H20-N1-C2-C3 68°; C2-C3-C4-O5 117°; S10-C11-C12-C13 63°; C11-C12-C13-O14 -172°; C12-C13-O14-H32 -67°; hydrogen bond N1-H···O18 2.20 Å,18.59

## c1nc2c(o1)CC[C@H](C[C@H]1CCCC[C@H]3CNCC[C@H]31)C2

conformer,shape,relative energy (kJ/mol)
1,C7-C8-C9-C10 179°; C8-C9-C10-C11 176°; C14 on C15 axial; C10 on C20 equatorial,0.00
2,C7-C8-C9-C10 -179°; C8-C9-C10-C11 178°; C14 on C15 axial; C10 on C20 equatorial,0.13
3,C7-C8-C9-C10 76°; C8-C9-C10-C11 79°; C14 on C15 axial; C10 on C20 equatorial,3.92
4,C7-C8-C9-C10 63°; C8-C9-C10-C11 64°; C14 on C15 axial; C10 on C20 equatorial,4.90
5,C7-C8-C9-C10 68°; C8-C9-C10-C11 -80°; C14 on C15 axial; C10 on C20 equatorial,18.66